Calculated reaction energies (isolated molecules, 298.15 K, ±0.7 kcal/mol)

reaction	type	heat of reaction (kcal/mol)	ΔG (kcal/mol)
C=Cc1cc(O)cc(N)n1 + bromine (BrBr) -> Nc1cc(O)cc(C(Br)CBr)n1	addition of bromine to the C=C bond	-26.9	-15.4
C=Cc1cc(O)cc(N)n1 + water (O) -> CC(O)c1cc(O)cc(N)n1	addition of water to the C=C bond	-11.4	-0.1
COCn1cccc1 + chlorine (ClCl) -> ClCOCn1cccc1 + hydrogen chloride (Cl)	chlorination of a saturated carbon	-32.5	-31.6
COCn1cccc1 + nitric acid (O[N+](=O)[O-]) -> COCn1ccc([N+](=O)[O-])c1 + water (O)	nitration of the aromatic ring with nitric acid	-30.9	-29.4
CC(=O)c1ccc(Br)cc1 + methane (C) -> ethane (CC) + O=Cc1ccc(Br)cc1	exchange of groups with methane	8.9	8.2
CC(=O)c1ccc(Br)cc1 + nitric acid (O[N+](=O)[O-]) -> CC(=O)c1ccc(Br)c([N+](=O)[O-])c1 + water (O)	nitration of the aromatic ring with nitric acid	-22.7	-21.2
OCc1ccc(N(Cc2ncc[nH]2)B(O)O)nc1 + methane (C) -> methanol (CO) + Cc1ccc(N(Cc2ncc[nH]2)B(O)O)nc1	exchange of groups with methane	4.2	1.8
OCc1ccc(N(Cc2ncc[nH]2)B(O)O)nc1 + methane (C) -> CN(B(O)O)c1ccc(CO)cn1 + Cc1ncc[nH]1	exchange of groups with methane	6.3	2.6
CC(=O)Nc1ccc2ccc(C(C)(C)C)cc2n1 + nitric acid (O[N+](=O)[O-]) -> CC(=O)Nc1ccc2ccc(C(C)(C)C)c([N+](=O)[O-])c2n1 + water (O)	nitration of the aromatic ring with nitric acid	-22.1	-20.4
CC(=O)Nc1ccc2ccc(C(C)(C)C)cc2n1 + chlorine (ClCl) -> CC(C)(C)c1ccc2ccc(NC(=O)CCl)nc2c1 + hydrogen chloride (Cl)	chlorination of a saturated carbon	-26.3	-25.1
3-acetylpyridine (CC(=O)c1cccnc1) + methanol (CO) -> COC(C)(O)c1cccnc1	addition of methanol to the carbonyl group	-7.4	5.8
3-acetylpyridine (CC(=O)c1cccnc1) + chlorine (ClCl) -> O=C(CCl)c1cccnc1 + hydrogen chloride (Cl)	chlorination of a saturated carbon	-23.7	-23.0